Calculated positions (Å), displacements from the relaxed shape (Å), forces (meV/Å, ±9) and work on the way back, half of force times distance (meV), distorted molecules. Atoms in the order of the SMILES, hydrogens last

COC(=O)[C@@H]1CC[C@@H](CF)C1

atom x y z dx dy dz Fx Fy Fz work
C1 1.890 -1.172 3.325 -0.006 -0.087 0.038 -660 4646 -1212 223
O2 1.854 -1.091 1.853 0.037 -0.011 -0.005 -1299 -737 190 20
C3 0.628 -0.830 1.326 0.010 -0.110 -0.043 -2656 2769 4064 253
O4 -0.376 -0.459 2.012 -0.052 -0.013 -0.058 2979 -1795 -1035 36
C5 0.554 -0.634 -0.088 -0.082 0.015 0.046 5211 -1752 -4251 325
C6 1.173 0.761 -0.561 0.063 -0.016 -0.002 -4300 -1209 -1661 124
C7 -0.033 1.291 -1.542 -0.046 -0.019 -0.058 2216 1203 1676 111
C8 -1.259 0.584 -1.057 -0.006 -0.036 -0.078 734 3167 3126 181
C9 -2.436 0.685 -1.877 0.000 -0.036 0.030 -2121 1593 65 28
F10 -2.148 0.158 -3.077 -0.020 -0.011 0.072 74 -676 -2115 73
C11 -0.741 -0.717 -0.785 0.031 0.091 -0.059 -2842 -5231 2297 350
H12 1.124 -1.784 3.715 -0.037 -0.017 0.011 -724 -570 309 -20
H13 1.789 -0.035 3.686 0.075 0.051 0.008 -131 -2640 -460 74
H14 2.866 -1.451 3.549 -0.036 -0.040 0.025 1447 -865 341 4
H15 1.301 -1.453 -0.576 -0.022 -0.045 -0.076 -1591 1617 1090 60
H16 2.081 0.766 -1.046 -0.008 0.017 -0.013 1881 -663 -1233 5
H17 1.290 1.376 0.233 0.096 -0.041 -0.087 23 2028 2607 154
H18 0.281 1.074 -2.529 0.084 0.075 -0.016 -116 -537 -1139 16
H19 -0.113 2.375 -1.475 -0.057 -0.022 -0.008 1 98 31 1
H20 -1.517 1.075 -0.026 0.034 0.010 -0.002 319 -743 -1599 -3
H21 -2.724 1.775 -2.014 -0.004 0.016 0.065 148 -1233 110 7
H22 -3.290 0.122 -1.471 0.004 -0.052 0.045 201 296 41 6
H23 -0.714 -1.371 -1.675 -0.006 -0.039 0.004 244 497 291 10
H24 -1.452 -1.269 -0.027 -0.018 0.095 0.038 959 739 -1532 3

Sum of the work: 2041 meV. Energy above the relaxed shape: 2079 meV

C=C/C=C(\C(C)=O)C(=O)CC(C)=O

atom x y z dx dy dz Fx Fy Fz work
C1 -3.361 1.901 1.967 -0.004 -0.026 -0.020 -449 2114 2070 47
C2 -2.605 1.147 1.220 -0.020 0.013 -0.011 2193 -1614 -959 27
C3 -1.123 1.096 1.388 0.022 -0.009 0.008 -627 -480 -1029 9
C4 -0.248 0.352 0.648 0.027 -0.011 -0.016 -238 1005 1212 18
C5 -0.660 -0.540 -0.427 0.038 0.007 0.019 -919 -1317 -1349 35
C6 -1.363 0.052 -1.643 0.008 -0.007 0.002 281 1082 852 2
O7 -0.423 -1.746 -0.393 -0.001 -0.015 0.007 106 752 174 5
C8 1.202 0.402 1.057 0.035 -0.001 -0.024 -1059 8 69 19
O9 1.563 1.240 1.842 -0.004 -0.004 -0.015 519 401 350 4
C10 2.117 -0.645 0.531 0.009 0.005 -0.007 179 -1352 497 4
C11 2.248 -0.628 -0.966 0.020 -0.011 0.005 -852 2043 -1497 23
C12 2.832 -1.837 -1.598 0.006 -0.004 0.019 -776 90 -1841 20
O13 1.867 0.357 -1.641 0.020 0.016 -0.031 753 -2004 1559 33
H14 -2.951 2.591 2.740 -0.030 0.008 0.011 -56 -673 -693 6
H15 -4.423 1.951 1.905 0.008 0.013 0.028 -549 -227 -294 8
H16 -3.050 0.462 0.501 -0.001 -0.016 -0.005 45 196 92 2
H17 -0.702 1.688 2.183 0.018 -0.015 0.004 96 127 196 0
H18 -2.022 0.905 -1.339 -0.021 0.000 0.048 622 -710 -467 18
H19 -1.908 -0.708 -2.170 0.024 -0.005 0.009 -213 -314 -152 2
H20 -0.549 0.437 -2.278 0.022 0.005 0.011 -352 12 131 3
H21 1.766 -1.672 0.872 -0.012 -0.030 0.026 363 1227 -482 27
H22 3.098 -0.472 0.984 0.003 -0.006 0.018 -19 -42 -139 1
H23 2.076 -2.642 -1.570 -0.005 -0.012 0.002 301 306 49 3
H24 3.693 -2.159 -1.077 -0.012 0.013 -0.005 931 -442 622 10
H25 3.092 -1.624 -2.668 0.017 0.000 -0.016 -282 -189 1028 11

Sum of the work: 337 meV. Energy above the relaxed shape: 339 meV

C=CC/C=C\[C@@H]1C[C@@H]1C=C

atom x y z dx dy dz Fx Fy Fz work
C1 0.690 0.608 -3.540 0.066 0.037 0.112 1688 148 -9158 454
C2 0.487 0.230 -2.343 0.113 -0.048 0.034 -820 -4569 -36 -63
C3 0.571 1.264 -1.486 0.093 0.002 -0.237 -3222 -5936 13171 1717
C4 1.483 0.900 -0.131 -0.041 0.053 0.123 2324 -701 -3762 298
C5 1.175 0.710 1.191 -0.126 0.092 0.147 7062 -305 -7583 1016
C6 0.026 0.710 1.784 0.044 -0.070 0.072 -5458 10663 -5838 703
C7 -0.270 0.079 2.830 0.077 0.100 -0.101 -2951 -6453 18064 1348
C8 -1.044 -0.335 1.753 0.024 -0.011 0.112 -2204 -717 -2379 156
C9 -0.598 -1.607 1.200 0.175 -0.038 0.282 -16472 2841 -3347 1967
C10 -1.692 -2.005 0.162 -0.030 0.229 -0.016 10074 -5171 3045 768
H11 0.669 -0.003 -4.544 0.129 0.172 -0.114 -343 296 2356 131
H12 1.059 1.614 -3.976 0.144 0.043 -0.026 -773 -1177 1909 106
H13 0.152 -0.806 -1.942 0.068 -0.076 0.161 749 1883 -1097 134
H14 -0.473 1.161 -0.808 0.014 -0.186 -0.060 1690 610 -1713 -6
H15 0.598 2.174 -1.639 -0.130 -0.071 0.019 875 8538 -2663 385
H16 2.590 0.544 -0.693 0.063 -0.169 -0.050 -2780 1052 2567 241
H17 1.930 0.202 1.653 -0.204 -0.102 -0.011 2274 -923 1535 193
H18 -0.549 1.800 1.510 -0.117 0.021 -0.171 1269 -2719 1280 212
H19 0.349 -0.921 3.305 -0.041 -0.176 0.053 -971 3202 -1536 303
H20 -0.937 0.440 3.935 -0.031 -0.007 0.208 2231 -413 -3354 382
H21 -2.054 0.182 1.548 0.040 0.168 -0.025 1596 -1740 320 118
H22 0.254 -1.809 0.948 0.014 0.142 -0.055 9461 -2519 -1936 59
H23 -1.293 -3.141 -0.151 0.103 0.009 0.177 -1462 2975 -128 73
H24 -2.679 -1.901 0.141 -0.001 -0.023 0.073 -3838 1131 281 1

Sum of the work: 10697 meV. Energy above the relaxed shape: 11216 meV